Tautomers (calculated, isolated molecules, 298.15 K, machine-learned potential, ±0.03 eV):

tautomer A,tautomer B,ΔH (A to B) (eV),ΔG (A to B) (eV),B at equilibrium (%)
COC(=O)COC(=O)c1cccc(C(C)C)c1,COC(O)=COC(=O)c1cccc(C(C)C)c1,1.191,1.171,<1